**Computed enthalpies of isomers (gas phase, 298.15 K)**

**C10H13FN2O (±1 kJ/mol)**

isomer	ΔH relative to the lowest isomer listed (kJ/mol)
CO/C(CCF)=N/Cc1ccncc1	0
CO/C(CCF)=N\Cc1ccncc1	15

**C8H8F2O (±0.9 kJ/mol)**

isomer	ΔH relative to the lowest isomer listed (kJ/mol)
C#CC(=C)CO/C=C/C(F)F	0
C#CC(=C)CO/C=C\C(F)F	6

**C4H8N2O3S (±1.9 kJ/mol)**

isomer	ΔH relative to the lowest isomer listed (kJ/mol)
CS(=O)(=O)CC(=O)/N=C\N	0
CSCC(=O)NC[N+](=O)[O-]	203
CSCNC(=O)C[N+](=O)[O-]	224
CN(C[N+](=O)[O-])C(=O)CS	237
CN(CS)C(=O)C[N+](=O)[O-]	251
NCCSC(=O)C[N+](=O)[O-]	263
NCCC(=S)OC[N+](=O)[O-]	305
CSCC(=O)CN[N+](=O)[O-]	312

**C6H10O (±0.7 kJ/mol)**

isomer	ΔH relative to the lowest isomer listed (kJ/mol)
C[C@H]1C[C@@H]1[C@@H]1CO1	0
C[C@H]1C[C@@H]1[C@H]1CO1	0
C[C@H]1C[C@H]1[C@H]1CO1	4
C[C@H]1C[C@H]1[C@@H]1CO1	7

**C13H18O (±1 kJ/mol)**

isomer	ΔH relative to the lowest isomer listed (kJ/mol)
CO/C=C/c1cccc(C(C)(C)C)c1	0
CO/C=C\c1cccc(C(C)(C)C)c1	3

**C12H23F2N2OP (±1.2 kJ/mol)**

isomer	ΔH relative to the lowest isomer listed (kJ/mol)
CC(=O)N[C@H]1C[C@@H](P(C)C)[C@H](C(F)F)N1C(C)C	0
CC(=O)N[C@H]1C[C@H](P(C)C)[C@@H](C(F)F)N1C(C)C	3
CC(=O)N[C@H]1C[C@@H](P(C)C)[C@@H](C(F)F)N1C(C)C	10
CC(=O)N[C@H]1C[C@H](P(C)C)[C@H](C(F)F)N1C(C)C	26

**C7H16N4O2S (±1 kJ/mol)**

isomer	ΔH relative to the lowest isomer listed (kJ/mol)
N[C@H]([C@]12CCC[C@H]1NCN2)S(N)(=O)=O	0
N[C@H]([C@@]12CCC[C@@H]1NCN2)S(N)(=O)=O	2
N[C@H]([C@]12CCC[C@@H]1NCN2)S(N)(=O)=O	74
N[C@H]([C@@]12CCC[C@H]1NCN2)S(N)(=O)=O	78

**C10H9N5O3 (±3 kJ/mol)**

isomer	ΔH relative to the lowest isomer listed (kJ/mol)
COC(=O)c1cnc(NC(=O)c2c[nH]cn2)cn1	0
CC(=O)Nc1cnnc(OC(=O)c2c[nH]cn2)c1	100
Cc1cnc2c(C[N+](=O)[O-])nc(C(N)=O)cc2n1	228